Computed reaction enthalpies from bond strengths (isolated molecules, 298.15 K, bond dissociation enthalpies in kJ/mol, from a machine-learned potential, ±1.9 kJ/mol)

C=CCC=CO + ClCl -> OC=CCCl + C=CCl
Broken: C-C in C=CCC=CO 354.8, Cl-Cl in ClCl 242.0
Formed: C-Cl in OC=CCCl 286.7, C-Cl in C=CCl 396.0
ΔH = 596.8 - 682.7 = -85.9 kJ/mol